**Computed electron affinities of radicals (gas phase, 298.15 K, ±2 kJ/mol)**

{"radical": "[O]C(=O)C[SiH2]Cc1ccc(F)cc1", "anion": "O=C([O-])C[SiH2]Cc1ccc(F)cc1", "electron_affinity_kj_per_mol": 363.9}
{"radical": "O=C(O)[CH][SiH2]Cc1ccc(F)cc1", "anion": "O=C(O)[CH-][SiH2]Cc1ccc(F)cc1", "electron_affinity_kj_per_mol": 258.9}
{"radical": "C=CCC(C)C[S]", "anion": "C=CCC(C)C[S-]", "electron_affinity_kj_per_mol": 205.0}